# Conformers (calculated, gas phase, atoms numbered as in the SMILES, hydrogens last, ±0.4 kJ/mol)

## C[Si](C)(C)[C@]12CCCCCC[C@H]1CCc1cc[nH]c12

conformer	shape	energy above the lowest (kJ/mol)
1	C1-Si2-C5-C6 92°	0.0
2	C1-Si2-C5-C6 -36°	10.9
3	C1-Si2-C5-C6 -48°	14.6

## C[Si](C)(C)[C@]12CCCCCC[C@H]1OCC2

conformer	shape	energy above the lowest (kJ/mol)
1	C1-Si2-C5-C6 -42°	0.0
2	C1-Si2-C5-C6 78°	1.5
3	C1-Si2-C5-C6 -155°	4.6
4	C1-Si2-C5-C6 -26°	7.2
5	C1-Si2-C5-C6 176°	14.6

## C[Si](C)(C)[C@]12CCCCCC[C@@H]1OCC2

conformer	shape	energy above the lowest (kJ/mol)
1	C1-Si2-C5-C6 40°	0.0
2	C1-Si2-C5-C6 -49°	0.2
3	C1-Si2-C5-C6 160°	5.8

## C[Si](C)(C)[C@]12CCCCCN[C@H]1CCCN2

conformer	shape	energy above the lowest (kJ/mol)
1	C1-Si2-C5-C6 -144°; Si2 on C5 axial; C6 on C5 equatorial; N11 on C12 axial	0.0
2	C1-Si2-C5-C6 40°; Si2 on C5 axial; C6 on C5 equatorial; N11 on C12 axial	0.6
3	C1-Si2-C5-C6 -45°; Si2 on C5 equatorial; C6 on C5 axial; N11 on C12 equatorial	10.7
4	C1-Si2-C5-C6 -54°	16.3
5	C1-Si2-C5-C6 -35°	27.7

## C[Si](C)(C)[C@]12CCCN[C@]1([N+](=O)[O-])[C@H](N)CNC2

conformer	shape	energy above the lowest (kJ/mol)
1	C1-Si2-C5-C6 -145°; N9-C10-N11-O12 -40°; C10-C14-N15-H36 178°; Si2 on C5 axial; C18 on C5 equatorial; N11 on C10 axial; C14 on C10 equatorial; Si2 on C5 axial; C6 on C5 equatorial; N9 on C10 equatorial; N11 on C10 axial; N15 on C14 axial	0.0
2	C1-Si2-C5-C6 87°; N9-C10-N11-O12 -40°; C10-C14-N15-H36 43°; Si2 on C5 axial; C18 on C5 equatorial; N11 on C10 axial; C14 on C10 equatorial; Si2 on C5 axial; C6 on C5 equatorial; N9 on C10 equatorial; N11 on C10 axial; N15 on C14 axial	4.1
3	C1-Si2-C5-C6 84°; N9-C10-N11-O12 140°; C10-C14-N15-H36 74°; Si2 on C5 axial; C18 on C5 equatorial; N11 on C10 axial; C14 on C10 equatorial; Si2 on C5 axial; C6 on C5 equatorial; N9 on C10 equatorial; N11 on C10 axial; N15 on C14 axial	8.7
4	C1-Si2-C5-C6 -135°; N9-C10-N11-O12 -34°; C10-C14-N15-H36 177°	19.0

## C[Si](C)(C)[C@]12CCCN[C@@]1([N+](=O)[O-])[C@H](N)CNC2

conformer	shape	energy above the lowest (kJ/mol)
1	C1-Si2-C5-C6 -88°; N9-C10-N11-O12 42°; C10-C14-N15-H36 153°; Si2 on C5 equatorial; C18 on C5 axial; N11 on C10 axial; C14 on C10 equatorial; Si2 on C5 axial; C6 on C5 equatorial; N9 on C10 axial; N11 on C10 equatorial; N15 on C14 axial	0.0
2	C1-Si2-C5-C6 -139°; N9-C10-N11-O12 -86°; C10-C14-N15-H36 100°; Si2 on C5 equatorial; C18 on C5 axial; N11 on C10 axial; C14 on C10 equatorial; Si2 on C5 axial; C6 on C5 equatorial; N9 on C10 axial; N11 on C10 equatorial; N15 on C14 axial	4.1